**Electron affinities of radicals (calculated, gas phase, 298.15 K, ±0.03 eV)**

radical,anion,electron affinity (eV)
CC[N]C(=O)c1cccc(C(C)(C)C)c1,CC[N-]C(=O)c1cccc(C(C)(C)C)c1,2.884